Reaction thermochemistry (calculated, isolated molecules, 298.15 K, ±3 kJ/mol):

reaction	type	heat of reaction (kJ/mol)
CC(=O)C1=CC(c2ccccc2)C1 + ClCl (chlorine) = CC(=O)C1=CC(c2ccccc2Cl)C1 + Cl (hydrogen chloride)	chlorination of the aromatic ring	-124
CC(=O)C1=CC(c2ccccc2)C1 + [H][H] (hydrogen) = CC(O)C1=CC(c2ccccc2)C1	hydrogenation of the C=O bond	-51
CC(=O)C1=CC(c2ccccc2)C1 + Br (hydrogen bromide) = CC(=O)C1CC(c2ccccc2)C1Br	addition of hydrogen bromide to the C=C bond	-86
CC(=O)C1=CC(c2ccccc2)C1 + Cl (hydrogen chloride) = CC(=O)C1(Cl)CC(c2ccccc2)C1	addition of hydrogen chloride to the C=C bond	-74
COCOC(=O)CBr + N (ammonia) = COCOC(=O)CN + Br (hydrogen bromide)	exchange of bromine for amino	5
COCOC(=O)CBr + O (water) = COCO + O=C(O)CBr	hydrolysis of the C(=O)-O bond	9
COCOC(=O)CBr + ClCl (chlorine) = COC(Cl)OC(=O)CBr + Cl (hydrogen chloride)	chlorination of a saturated carbon	-127
COCOC(=O)CBr + Cl (hydrogen chloride) = COCOC(=O)CCl + Br (hydrogen bromide)	exchange of bromine for chlorine	11
CSc1cccc(O)c1 + O[N+](=O)[O-] (nitric acid) = CSc1cccc(O)c1[N+](=O)[O-] + O (water)	nitration of the aromatic ring with nitric acid	-111
CSc1cccc(O)c1 + OO (hydrogen peroxide) = CS(=O)c1cccc(O)c1 + O (water)	oxidation of the sulfur atom with hydrogen peroxide	-214
CSc1cccc(O)c1 + ClCl (chlorine) = CSc1cc(O)cc(Cl)c1 + Cl (hydrogen chloride)	chlorination of the aromatic ring	-122
CSc1cccc(O)c1 + ClCl (chlorine) = Oc1cccc(SCCl)c1 + Cl (hydrogen chloride)	chlorination of a saturated carbon	-110
C#Cc1cc(S)cc(C(C)C)c1 + ClCl (chlorine) = C#Cc1cc(S)c(Cl)c(C(C)C)c1 + Cl (hydrogen chloride)	chlorination of the aromatic ring	-119
C#Cc1cc(S)cc(C(C)C)c1 + [H][H] (hydrogen) = C=Cc1cc(S)cc(C(C)C)c1	hydrogenation of the C#C bond to C=C	-171
C#Cc1cc(S)cc(C(C)C)c1 + ClCl (chlorine) = C#Cc1cc(S)cc(C(C)(C)Cl)c1 + Cl (hydrogen chloride)	chlorination of a saturated carbon	-128
C#Cc1cc(S)cc(C(C)C)c1 + ClCl (chlorine) = C#Cc1cc(S)cc(C(C)C)c1Cl + Cl (hydrogen chloride)	chlorination of the aromatic ring	-114
C#CC=CCC#N + C=CC=C (1,3-butadiene) = C#CC1CC=CCC1CC#N	Diels-Alder reaction with 1,3-butadiene	-167
C#CC=CCC#N + [H][H] (hydrogen) = C#CCCCC#N	hydrogenation of the C=C bond	-120
C#CC=CCC#N + C (methane) = C#CC=CC + CC#N (acetonitrile)	exchange of groups with methane	-2
C#CC=CCC#N + O (water) = C#CC(O)CCC#N	addition of water to the C=C bond	-32
Nc1ccc(CC(O)O)cc1 + ClCl (chlorine) = Nc1ccc(CC(O)(O)Cl)cc1 + Cl (hydrogen chloride)	chlorination of a saturated carbon	-145
Nc1ccc(CC(O)O)cc1 = Nc1ccc(CC(=O)O)cc1 + [H][H] (hydrogen)	loss of hydrogen from the alcohol	16
Nc1ccc(CC(O)O)cc1 + ClCl (chlorine) = Nc1ccc(C(Cl)C(O)O)cc1 + Cl (hydrogen chloride)	chlorination of a saturated carbon	-118
Nc1ccc(CC(O)O)cc1 + ClCl (chlorine) = Nc1ccc(CC(O)O)cc1Cl + Cl (hydrogen chloride)	chlorination of the aromatic ring	-128